**Bonds broken and formed, computed (gas phase, 298.15 K, bond dissociation enthalpies in kJ/mol, machine-learned potential, ±2 kJ/mol)**

CC#CC(=S)CC(=O)O + Cl -> CC#CC(=S)CCl + O=CO: ΔH 54.3 kJ/mol
  broken: C-C in CC#CC(=S)CC(=O)O 305.7, Cl-H in Cl 431.1
  formed: C-Cl in CC#CC(=S)CCl 270.9, C-H in O=CO 411.6